# Conformers (computed, isolated molecules, atoms numbered as in the SMILES, hydrogens last, machine-learned potential, ±0.004 eV)

## CC(=O)OB(O[Si](C)(C)CC(=O)O)[C@H]1CC[C@@H]2CCC[C@@H]21

conformer	shape	relative energy (eV)
1	C1-C2-O4-B5 162°; C2-O4-B5-O6 149°; O4-B5-O6-Si7 -20°; B5-O6-Si7-C8 180°; O6-Si7-C10-C11 49°; hydrogen bond O13-H···O3 2.06 Å	0.000
2	C1-C2-O4-B5 155°; C2-O4-B5-O6 165°; O4-B5-O6-Si7 -2°; B5-O6-Si7-C8 -63°; O6-Si7-C10-C11 173°	0.172
3	C1-C2-O4-B5 155°; C2-O4-B5-O6 163°; O4-B5-O6-Si7 -4°; B5-O6-Si7-C8 64°; O6-Si7-C10-C11 -175°	0.173
4	C1-C2-O4-B5 161°; C2-O4-B5-O6 -32°; O4-B5-O6-Si7 -19°; B5-O6-Si7-C8 -136°; O6-Si7-C10-C11 169°	0.182
5	C1-C2-O4-B5 -155°; C2-O4-B5-O6 -144°; O4-B5-O6-Si7 12°; B5-O6-Si7-C8 -3°; O6-Si7-C10-C11 174°	0.238

## C[C@]1(NO)[C@H](Cl)[C@](CO)(NN)O[C@H](Cl)[C@@H]2CC[C@H]21

conformer	shape	relative energy (eV)
1	C1-C2-N3-O4 -54°; C2-N3-O4-H23 -131°; C5-C7-C8-O9 172°; C7-C8-O9-H27 48°; C5-C7-N10-N11 -177°	0.000
2	C1-C2-N3-O4 -51°; C2-N3-O4-H23 -132°; C5-C7-C8-O9 76°; C7-C8-O9-H27 -60°; C5-C7-N10-N11 -166°	0.118
3	C1-C2-N3-O4 55°; C2-N3-O4-H23 128°; C5-C7-C8-O9 -175°; C7-C8-O9-H27 34°; C5-C7-N10-N11 43°	0.242
4	C1-C2-N3-O4 -172°; C2-N3-O4-H23 -132°; C5-C7-C8-O9 175°; C7-C8-O9-H27 40°; C5-C7-N10-N11 -72°	0.340

## CC[C@H]1C[C@H](Br)CO1

conformer	shape	relative energy (eV)
1	C1-C2-C3-C4 180°	0.000
2	C1-C2-C3-C4 -179°	0.002
3	C1-C2-C3-C4 66°	0.008
4	C1-C2-C3-C4 -56°	0.020
5	C1-C2-C3-C4 -58°	0.030

19
CC[C@H]1C[C@H](Br)CO1 conformer 1, 0.000 eV
C -1.607 0.198 -2.139
C -1.065 0.900 -0.903
C 0.110 0.178 -0.292
C 0.709 0.842 0.951
C 1.145 -0.349 1.815
Br 3.047 -0.361 2.227
C 0.752 -1.569 0.977
O -0.308 -1.109 0.165
H -1.924 -0.814 -1.896
H -2.460 0.735 -2.552
H -0.843 0.135 -2.914
H -1.842 0.985 -0.140
H -0.746 1.915 -1.153
H 0.896 0.036 -1.047
H 1.535 1.507 0.712
H -0.057 1.417 1.472
H 0.659 -0.351 2.783
H 1.600 -1.889 0.363
H 0.398 -2.407 1.572

19
CC[C@H]1C[C@H](Br)CO1 conformer 2, 0.002 eV
C 2.120 -1.343 0.892
C 0.631 -1.392 0.586
C 0.179 -0.233 -0.273
C -1.306 -0.214 -0.596
C -1.562 1.261 -0.842
Br -1.052 1.745 -2.668
C -0.640 1.919 0.174
O 0.410 0.995 0.432
H 2.372 -0.418 1.407
H 2.420 -2.180 1.522
H 2.705 -1.388 -0.027
H 0.383 -2.319 0.063
H 0.052 -1.377 1.512
H 0.759 -0.213 -1.203
H -1.579 -0.848 -1.435
H -1.875 -0.521 0.286
H -2.598 1.567 -0.751
H -1.193 2.098 1.100
H -0.227 2.861 -0.180

19
CC[C@H]1C[C@H](Br)CO1 conformer 3, 0.008 eV
C -1.525 1.785 -1.078
C -0.140 1.171 -1.225
C 0.281 0.426 0.017
C -0.547 -0.823 0.346
C 0.495 -1.800 0.907
Br 0.081 -2.445 2.696
C 1.794 -0.993 0.895
O 1.610 -0.065 -0.154
H -1.557 2.479 -0.239
H -1.805 2.334 -1.975
H -2.283 1.020 -0.908
H 0.598 1.949 -1.426
H -0.114 0.477 -2.068
H 0.272 1.107 0.880
H -1.346 -0.623 1.055
H -0.988 -1.231 -0.564
H 0.576 -2.699 0.307
H 1.923 -0.476 1.851
H 2.675 -1.592 0.684

19
CC[C@H]1C[C@H](Br)CO1 conformer 4, 0.020 eV
C -2.012 -0.555 -0.379
C -0.849 -0.848 -1.315
C 0.501 -0.421 -0.770
C 0.608 1.064 -0.365
C 0.691 0.994 1.151
Br 1.646 2.477 1.953
C 1.395 -0.332 1.363
O 0.765 -1.180 0.423
H -2.951 -0.898 -0.811
H -2.115 0.514 -0.186
H -1.874 -1.061 0.575
H -0.801 -1.919 -1.518
H -0.999 -0.350 -2.276
H 1.274 -0.659 -1.505
H -0.233 1.659 -0.714
H 1.523 1.504 -0.757
H -0.290 0.989 1.618
H 2.466 -0.226 1.158
H 1.256 -0.751 2.356

## CC[C@H]1C[C@@H](Br)CO1

conformer	shape	relative energy (eV)
1	C1-C2-C3-C4 178°	0.000
2	C1-C2-C3-C4 -177°	0.002
3	C1-C2-C3-C4 65°	0.006
4	C1-C2-C3-C4 -62°	0.023

19
CC[C@H]1C[C@@H](Br)CO1 conformer 1, 0.000 eV
C -2.449 0.509 0.922
C -1.372 0.736 -0.128
C -0.367 -0.396 -0.177
C 0.710 -0.221 -1.254
C 1.955 -0.720 -0.545
Br 3.608 -0.044 -1.295
C 1.713 -0.226 0.867
O 0.337 -0.494 1.080
H -3.139 1.349 0.967
H -1.999 0.382 1.905
H -3.026 -0.388 0.696
H -0.830 1.663 0.075
H -1.823 0.838 -1.119
H -0.893 -1.346 -0.307
H 0.833 0.834 -1.499
H 0.487 -0.767 -2.168
H 2.038 -1.803 -0.573
H 2.289 -0.753 1.623
H 1.929 0.845 0.929

19
CC[C@H]1C[C@@H](Br)CO1 conformer 2, 0.002 eV
C -1.323 1.505 -1.671
C -1.087 1.074 -0.232
C 0.303 0.510 -0.020
C 0.564 -0.019 1.406
C 0.767 -1.516 1.216
Br -0.916 -2.489 1.412
C 1.245 -1.581 -0.221
O 0.483 -0.609 -0.899
H -2.326 1.908 -1.800
H -1.203 0.660 -2.344
H -0.610 2.276 -1.967
H -1.212 1.924 0.444
H -1.811 0.313 0.065
H 1.048 1.271 -0.279
H -0.250 0.208 2.089
H 1.481 0.408 1.814
H 1.444 -1.973 1.930
H 1.091 -2.543 -0.701
H 2.314 -1.329 -0.242

19
CC[C@H]1C[C@@H](Br)CO1 conformer 3, 0.006 eV
C -0.709 2.441 0.264
C -1.142 1.013 0.568
C -0.537 0.020 -0.403
C 0.990 -0.090 -0.320
C 1.205 -1.570 -0.567
Br 2.907 -2.235 0.071
C 0.029 -2.172 0.176
O -1.046 -1.303 -0.141
H -0.983 2.722 -0.753
H -1.181 3.147 0.944
H 0.371 2.557 0.363
H -0.847 0.729 1.581
H -2.227 0.925 0.513
H -0.842 0.280 -1.421
H 1.506 0.545 -1.036
H 1.334 0.163 0.684
H 1.168 -1.816 -1.625
H 0.233 -2.179 1.252
H -0.227 -3.177 -0.148

19
CC[C@H]1C[C@@H](Br)CO1 conformer 4, 0.023 eV
C -1.950 0.921 -0.456
C -1.437 -0.424 -0.949
C -0.100 -0.831 -0.360
C 1.089 0.105 -0.679
C 1.721 0.384 0.686
Br 1.222 2.150 1.357
C 1.109 -0.700 1.556
O -0.201 -0.857 1.064
H -2.918 1.143 -0.904
H -1.271 1.734 -0.709
H -2.065 0.913 0.626
H -2.161 -1.204 -0.709
H -1.331 -0.418 -2.036
H 0.147 -1.843 -0.703
H 0.780 1.019 -1.177
H 1.810 -0.400 -1.321
H 2.805 0.385 0.684
H 1.063 -0.453 2.613
H 1.688 -1.624 1.418

## N#CSc1nccc(C#N)c1OC(F)(F)F

conformer	shape	relative energy (eV)
1	C2-S3-C4-N5 -4°; C8-C11-O12-C13 -88°; C11-O12-C13-F14 -62°	0.000
2	C2-S3-C4-N5 -155°; C8-C11-O12-C13 -91°; C11-O12-C13-F14 59°	0.085

18
N#CSc1nccc(C#N)c1OC(F)(F)F conformer 1, 0.000 eV
N -0.729 4.479 -1.364
C -0.867 3.556 -0.674
S -1.178 2.307 0.419
C -0.079 1.083 -0.253
N 0.590 1.341 -1.362
C 1.446 0.419 -1.811
C 1.687 -0.779 -1.161
C 0.981 -1.049 0.013
C 1.240 -2.247 0.756
N 1.487 -3.213 1.342
C 0.056 -0.112 0.457
O -0.634 -0.285 1.642
C -1.800 -0.996 1.575
F -2.692 -0.394 0.795
F -2.275 -1.075 2.794
F -1.611 -2.216 1.093
H 1.969 0.667 -2.724
H 2.410 -1.487 -1.536

18
N#CSc1nccc(C#N)c1OC(F)(F)F conformer 2, 0.085 eV
N -2.367 1.933 -2.491
C -1.398 1.296 -2.549
S 0.000 0.385 -2.820
C 0.692 0.190 -1.198
N 2.001 -0.023 -1.276
C 2.693 -0.199 -0.152
C 2.121 -0.124 1.108
C 0.747 0.082 1.192
C 0.107 0.185 2.471
N -0.373 0.277 3.519
C 0.004 0.198 0.018
O -1.354 0.401 0.091
C -2.137 -0.719 0.089
F -1.841 -1.527 1.102
F -1.983 -1.420 -1.030
F -3.380 -0.327 0.192
H 3.751 -0.385 -0.270
H 2.716 -0.222 2.003

## O=C[C@H]1C=C(c2ccc([N+](=O)[O-])cc2)C1

conformer	shape	relative energy (eV)
1	O1-C2-C3-C4 126°; C4-C5-C6-C7 3°; C8-C9-N10-O11 0°	0.000
2	O1-C2-C3-C4 -106°; C4-C5-C6-C7 1°; C8-C9-N10-O11 -180°	0.022